# Conformers, calculated (gas phase, atoms numbered as in the SMILES, hydrogens last, machine-learned potential, ±0.004 eV)

## C/C=C/C=N\C1CCC1

conformer: shape | energy above the lowest (eV)
1: C2-C3-C4-N5 179°; C4-N5-C6-C7 -80° | 0.000
2: C2-C3-C4-N5 179°; C4-N5-C6-C7 -87° | 0.054
3: C2-C3-C4-N5 42°; C4-N5-C6-C7 -109° | 0.135
4: C2-C3-C4-N5 -39°; C4-N5-C6-C7 -158° | 0.168
5: C2-C3-C4-N5 -39°; C4-N5-C6-C7 -47° | 0.191

## C/C=C\C=N/C1CCC1

1: C2-C3-C4-N5 180°; C4-N5-C6-C7 -80° | 0.000
2: C2-C3-C4-N5 -60°; C4-N5-C6-C7 -131° | 0.077
3: C2-C3-C4-N5 -71°; C4-N5-C6-C7 -180° | 0.144

## CC(=O)N[C@H](c1nnn[nH]1)N1CCCC1

1: C1-C2-N4-C5 171°; C2-N4-C5-C6 -137°; N4-C5-C6-N7 8°; N4-C5-N11-C12 -66° | 0.000
2: C1-C2-N4-C5 177°; C2-N4-C5-C6 -74°; N4-C5-C6-N7 -107°; N4-C5-N11-C12 178°; hydrogen bond N10-H···O3 2.09 Å | 0.071
3: C1-C2-N4-C5 -177°; C2-N4-C5-C6 -77°; N4-C5-C6-N7 -115°; N4-C5-N11-C12 -68°; hydrogen bond N10-H···O3 2.06 Å | 0.095
4: C1-C2-N4-C5 170°; C2-N4-C5-C6 56°; N4-C5-C6-N7 135°; N4-C5-N11-C12 77°; hydrogen bond N10-H···O3 1.88 Å | 0.098

## F[C@H]1C[C@@H]1Cc1ccccc1

1: C3-C4-C5-C6 -38°; C4-C5-C6-C7 -90° | 0.000
2: C3-C4-C5-C6 82°; C4-C5-C6-C7 -90° | 0.012
3: C3-C4-C5-C6 -157°; C4-C5-C6-C7 -77° | 0.015

## C=CO[C@H](/C=C/C(C)C)OC(F)(F)F

1: C1-C2-O3-C4 -4°; C2-O3-C4-C5 -164°; O3-C4-C5-C6 127°; C5-C6-C7-C8 -116°; O3-C4-O10-C11 -158° | 0.000
2: C1-C2-O3-C4 -179°; C2-O3-C4-C5 58°; O3-C4-C5-C6 -130°; C5-C6-C7-C8 -114°; O3-C4-O10-C11 -87° | 0.007
3: C1-C2-O3-C4 -177°; C2-O3-C4-C5 -171°; O3-C4-C5-C6 127°; C5-C6-C7-C8 2°; O3-C4-O10-C11 -139° | 0.009
4: C1-C2-O3-C4 -178°; C2-O3-C4-C5 58°; O3-C4-C5-C6 -133°; C5-C6-C7-C8 -122°; O3-C4-O10-C11 -85° | 0.013
5: C1-C2-O3-C4 6°; C2-O3-C4-C5 -86°; O3-C4-C5-C6 127°; C5-C6-C7-C8 0°; O3-C4-O10-C11 -92° | 0.032

## C=CO[C@H](/C=C\C(C)C)OC(F)(F)F

1: C1-C2-O3-C4 -5°; C2-O3-C4-C5 -163°; O3-C4-C5-C6 131°; C5-C6-C7-C8 124°; O3-C4-O10-C11 -155° | 0.000
2: C1-C2-O3-C4 -177°; C2-O3-C4-C5 -170°; O3-C4-C5-C6 130°; C5-C6-C7-C8 122°; O3-C4-O10-C11 -137° | 0.003
3: C1-C2-O3-C4 6°; C2-O3-C4-C5 -85°; O3-C4-C5-C6 135°; C5-C6-C7-C8 108°; O3-C4-O10-C11 -96° | 0.019
4: C1-C2-O3-C4 -10°; C2-O3-C4-C5 -162°; O3-C4-C5-C6 159°; C5-C6-C7-C8 116°; O3-C4-O10-C11 52° | 0.042